Relaxed molecules: computed positions (Å); atoms in the order of the SMILES, hydrogens last

C=C[C@H](COC)OC#N:

atom x y z
C1 -0.210 0.993 2.520
C2 -0.025 0.174 1.488
C3 0.392 0.678 0.150
C4 -0.427 0.146 -1.000
O5 -0.518 -1.249 -0.900
C6 -1.207 -1.802 -1.999
O7 1.779 0.260 -0.135
C8 2.646 0.794 0.654
N9 3.443 1.276 1.347
H10 -0.502 0.618 3.490
H11 -0.068 2.062 2.422
H12 -0.149 -0.895 1.579
H13 0.380 1.769 0.127
H14 -1.420 0.608 -0.953
H15 0.047 0.439 -1.944
H16 -2.226 -1.406 -2.062
H17 -0.687 -1.589 -2.937
H18 -1.247 -2.876 -1.846

Double bond: C1=C2
Triple bond: C8#N9

Angles: C1–C2–C3 122°, C2–C3–C4 114°, C2–C3–O7 110°, C4–C3–O7 105°, C3–C4–O5 109°, C4–O5–C6 111°, C3–O7–C8 113°, O7–C8–N9 179°

N#C[C@](O)(C[C@H]1CO1)[C@H]1CO1:

atom x y z
N1 2.214 -0.235 -2.373
C2 1.465 0.214 -1.615
C3 0.505 0.750 -0.614
O4 0.642 2.144 -0.513
C5 0.829 0.162 0.760
C6 0.768 -1.336 0.792
C7 0.292 -2.044 1.976
O8 -0.552 -1.897 0.830
C9 -0.900 0.384 -1.068
C10 -2.035 1.190 -0.640
O11 -1.474 1.338 -1.959
H12 0.190 2.517 -1.281
H13 0.110 0.577 1.467
H14 1.826 0.503 1.041
H15 1.443 -1.860 0.124
H16 -0.015 -1.472 2.843
H17 0.630 -3.054 2.166
H18 -1.056 -0.653 -1.336
H19 -1.868 2.034 0.015
H20 -3.016 0.736 -0.617

Triple bond: N1#C2

Angles: N1–C2–C3 178°, C2–C3–O4 110°, C2–C3–C5 109°, C2–C3–C9 108°, O4–C3–C5 107°, O4–C3–C9 111°, C5–C3–C9 112°, C3–C5–C6 113°, C5–C6–C7 121°, C5–C6–O8 115°, C7–C6–O8 59°, C6–C7–O8 60°, C6–O8–C7 61°, C3–C9–C10 120°, C3–C9–O11 113°, C10–C9–O11 60°, C9–C10–O11 59°, C9–O11–C10 61°